# Computed isomers (isolated molecules, 298.15 K)

## C10H12BrF2N5O3 (±0.3 kcal/mol)

isomer: enthalpy above the lowest of these (kcal/mol)
- CO/C(=N/[C@@]1(CC(N)=O)O[C@H](Br)[C@H]1C(F)F)c1ncn[nH]1: 0.1
- CO/C(=N/[C@@]1(CC(N)=O)O[C@H](Br)[C@@H]1C(F)F)c1ncn[nH]1: 4.7
- CO/C(=N\[C@@]1(CC(N)=O)O[C@@H](Br)[C@@H]1C(F)F)c1ncn[nH]1: 4.6
- CO/C(=N/[C@@]1(CC(N)=O)O[C@@H](Br)[C@H]1C(F)F)c1ncn[nH]1: 0.0

## C6H11BO4 (±0.2 kcal/mol)

- CC(=O)C/C=C(/O)CB(O)O: 2.8
- CC(=O)C/C=C(\O)CB(O)O: 0.0

## C13H15N (±0.2 kcal/mol)

- C=C(C)/C=C/[C@@H]1C[C@H]1c1ccncc1: 0.0
- C=C(C)/C=C\[C@@H]1C[C@H]1c1ccncc1: 2.8
- C=C(C)/C=C/[C@@H]1C[C@@H]1c1ccncc1: 0.1
- C=C(C)/C=C\[C@@H]1C[C@@H]1c1ccncc1: 4.0

## C4H3ClN2OS (±0.4 kcal/mol)

- NC(=O)c1nc(Cl)cs1: 0.0
- NC(=O)c1cnsc1Cl: 8.2
- NC(=O)c1csc(Cl)n1: 0.6
- CC(=O)c1snnc1Cl: 39.0

## C8H15NO2 (±0.2 kcal/mol)

- CN(C)/C=C\[C@@H](C=O)CCO: 2.3
- CN(C)/C=C/[C@@H](C=O)CCO: 0.0

## C6H11FO (±0.18 kcal/mol)

- O[C@@H]1CCCC[C@@H]1F: 0.4
- O[C@@H]1CCCC[C@H]1F: 0.0

## C20H24N2O (±0.3 kcal/mol)

- C(=N\c1cccc(CCC[C@@H]2CCCCO2)n1)/c1ccccc1: 0.0
- C(=N/c1cccc(CCC[C@@H]2CCCCO2)n1)/c1ccccc1: 5.4

## C14H16O2 (±0.7 kcal/mol)

- CC(=O)O[C@@H]1C[C@@H]1/C=C/Cc1ccccc1: 2.8
- Cc1ccc([C@@H](O)/C=C/C(=O)C2CC2)cc1: 9.5
- C=C/C=C(/C(=O)CC)c1ccc(OC)cc1: 8.8
- C=C(CO/C=C\CC(C)=O)c1ccccc1: 12.2
- C=C/C=C(\CCO)C(=O)c1ccc(C)cc1: 0.0
- COc1ccc(/C=C/C=C/C=C/CO)cc1: 20.9